## Bond dissociation enthalpy by substituent, computed (isolated molecules, 298.15 K, ±0.6 kcal/mol)

{"substituent": "ethyl", "molecule": "CCC1=CC1CCl", "product": "CCC1=[C]C1CCl + [H]", "bond_dissociation_enthalpy_kcal_per_mol": 107.8}
{"substituent": "aminomethyl", "molecule": "NCC1=CC1CCl", "product": "NCC1=[C]C1CCl + [H]", "bond_dissociation_enthalpy_kcal_per_mol": 107.9}
{"substituent": "H", "molecule": "ClCC1C=C1", "product": "ClCC1[C]=C1 + [H]", "bond_dissociation_enthalpy_kcal_per_mol": 108.8}
{"substituent": "chloromethyl", "molecule": "ClCC1=CC1CCl", "product": "ClCC1=[C]C1CCl + [H]", "bond_dissociation_enthalpy_kcal_per_mol": 109.6}
{"substituent": "difluoromethyl", "molecule": "FC(F)C1=CC1CCl", "product": "FC(F)C1=[C]C1CCl + [H]", "bond_dissociation_enthalpy_kcal_per_mol": 110.5}
{"substituent": "amino", "molecule": "NC1=CC1CCl", "product": "NC1=[C]C1CCl + [H]", "bond_dissociation_enthalpy_kcal_per_mol": 111.2}
{"substituent": "methoxy", "molecule": "COC1=CC1CCl", "product": "COC1=[C]C1CCl + [H]", "bond_dissociation_enthalpy_kcal_per_mol": 112.4}

{"substituent": "dimethylamino", "molecule": "CN(C)c1ccc2nc(-c3ccccc3)[nH]c2c1", "product": "CN(C)c1ccc2c(c1)[N]C(c1ccccc1)=N2 + [H]", "bond_dissociation_enthalpy_kcal_per_mol": 86.4}
{"substituent": "methoxy", "molecule": "COc1ccc2nc(-c3ccccc3)[nH]c2c1", "product": "COc1ccc2c(c1)[N]C(c1ccccc1)=N2 + [H]", "bond_dissociation_enthalpy_kcal_per_mol": 90.1}
{"substituent": "methylthio", "molecule": "CSc1ccc2nc(-c3ccccc3)[nH]c2c1", "product": "CSc1ccc2c(c1)[N]C(c1ccccc1)=N2 + [H]", "bond_dissociation_enthalpy_kcal_per_mol": 91.6}
{"substituent": "methyl", "molecule": "Cc1ccc2nc(-c3ccccc3)[nH]c2c1", "product": "Cc1ccc2c(c1)[N]C(c1ccccc1)=N2 + [H]", "bond_dissociation_enthalpy_kcal_per_mol": 93.8}
{"substituent": "ethynyl", "molecule": "C#Cc1ccc2nc(-c3ccccc3)[nH]c2c1", "product": "C#Cc1ccc2c(c1)[N]C(c1ccccc1)=N2 + [H]", "bond_dissociation_enthalpy_kcal_per_mol": 94.8}
{"substituent": "chloro", "molecule": "Clc1ccc2nc(-c3ccccc3)[nH]c2c1", "product": "Clc1ccc2c(c1)[N]C(c1ccccc1)=N2 + [H]", "bond_dissociation_enthalpy_kcal_per_mol": 94.9}
{"substituent": "bromo", "molecule": "Brc1ccc2nc(-c3ccccc3)[nH]c2c1", "product": "Brc1ccc2c(c1)[N]C(c1ccccc1)=N2 + [H]", "bond_dissociation_enthalpy_kcal_per_mol": 95.1}
{"substituent": "H", "molecule": "c1ccc(-c2nc3ccccc3[nH]2)cc1", "product": "c1ccc(C2=Nc3ccccc3[N]2)cc1 + [H]", "bond_dissociation_enthalpy_kcal_per_mol": 95.5}
{"substituent": "acetyl", "molecule": "CC(=O)c1ccc2nc(-c3ccccc3)[nH]c2c1", "product": "CC(=O)c1ccc2c(c1)[N]C(c1ccccc1)=N2 + [H]", "bond_dissociation_enthalpy_kcal_per_mol": 96.3}
{"substituent": "carbamoyl", "molecule": "NC(=O)c1ccc2nc(-c3ccccc3)[nH]c2c1", "product": "NC(=O)c1ccc2c(c1)[N]C(c1ccccc1)=N2 + [H]", "bond_dissociation_enthalpy_kcal_per_mol": 96.5}
{"substituent": "cyano", "molecule": "N#Cc1ccc2nc(-c3ccccc3)[nH]c2c1", "product": "N#Cc1ccc2c(c1)[N]C(c1ccccc1)=N2 + [H]", "bond_dissociation_enthalpy_kcal_per_mol": 97.5}
{"substituent": "nitro", "molecule": "O=[N+]([O-])c1ccc2nc(-c3ccccc3)[nH]c2c1", "product": "O=[N+]([O-])c1ccc2c(c1)[N]C(c1ccccc1)=N2 + [H]", "bond_dissociation_enthalpy_kcal_per_mol": 98.3}

{"substituent": "methylthio", "molecule": "CSc1cccc(CCC#N)c1", "product": "CSc1c[c]ccc1 + [CH2]CC#N", "bond_dissociation_enthalpy_kcal_per_mol": 103.8}
{"substituent": "ethynyl", "molecule": "C#Cc1cccc(CCC#N)c1", "product": "C#Cc1c[c]ccc1 + [CH2]CC#N", "bond_dissociation_enthalpy_kcal_per_mol": 104.1}
{"substituent": "formyl", "molecule": "N#CCCc1cccc(C=O)c1", "product": "[CH2]CC#N + O=Cc1c[c]ccc1", "bond_dissociation_enthalpy_kcal_per_mol": 104.2}
{"substituent": "ethyl", "molecule": "CCc1cccc(CCC#N)c1", "product": "CCc1c[c]ccc1 + [CH2]CC#N", "bond_dissociation_enthalpy_kcal_per_mol": 104.2}
{"substituent": "cyano", "molecule": "N#CCCc1cccc(C#N)c1", "product": "[CH2]CC#N + N#Cc1c[c]ccc1", "bond_dissociation_enthalpy_kcal_per_mol": 104.3}
{"substituent": "tert-butyl", "molecule": "CC(C)(C)c1cccc(CCC#N)c1", "product": "CC(C)(C)c1c[c]ccc1 + [CH2]CC#N", "bond_dissociation_enthalpy_kcal_per_mol": 104.3}
{"substituent": "trifluoromethyl", "molecule": "N#CCCc1cccc(C(F)(F)F)c1", "product": "[CH2]CC#N + FC(F)(F)c1c[c]ccc1", "bond_dissociation_enthalpy_kcal_per_mol": 104.3}
{"substituent": "carboxy", "molecule": "N#CCCc1cccc(C(=O)O)c1", "product": "[CH2]CC#N + O=C(O)c1c[c]ccc1", "bond_dissociation_enthalpy_kcal_per_mol": 104.4}
{"substituent": "aminomethyl", "molecule": "N#CCCc1cccc(CN)c1", "product": "[CH2]CC#N + NCc1c[c]ccc1", "bond_dissociation_enthalpy_kcal_per_mol": 104.4}
{"substituent": "cyclopropyl", "molecule": "N#CCCc1cccc(C2CC2)c1", "product": "[CH2]CC#N + [c]1cccc(C2CC2)c1", "bond_dissociation_enthalpy_kcal_per_mol": 104.5}
{"substituent": "nitro", "molecule": "N#CCCc1cccc([N+](=O)[O-])c1", "product": "[CH2]CC#N + O=[N+]([O-])c1c[c]ccc1", "bond_dissociation_enthalpy_kcal_per_mol": 104.5}
{"substituent": "phenyl", "molecule": "N#CCCc1cccc(-c2ccccc2)c1", "product": "[CH2]CC#N + [c]1cccc(-c2ccccc2)c1", "bond_dissociation_enthalpy_kcal_per_mol": 104.6}